Computed tautomers (isolated molecules, 298.15 K, from a machine-learned potential, ±0.016 eV)

| tautomer A | tautomer B | ΔH (A to B) (eV) | ΔG (A to B) (eV) | B at equilibrium (%) |
| --- | --- | --- | --- | --- |
| OCC1C=C(O)N(O)C1 | O=C1CC(CO)CN1O | -0.907 | -0.926 | >99 |
| O=C1C=CC(=CO)O1 | O=Cc1ccc(O)o1 | 0.321 | 0.309 | <1 |
| O=CC1=CCC(=O)O1 | O=Cc1ccc(O)o1 | 0.254 | 0.266 | <1 |
| O=CC1C=CC(=O)O1 | O=Cc1ccc(O)o1 | 0.136 | 0.144 | <1 |
| C=C(S)OCC | CCOC(C)=S | -0.646 | -0.653 | >99 |
| Cn1[nH]nnc1=N | Cn1nnnc1N | -1.224 | -1.245 | >99 |
| Cn1nn[nH]c1=N | Cn1nnnc1N | -0.449 | -0.432 | >99 |
| COc1ncc(F)[nH]1 | COc1nc(F)c[nH]1 | -0.203 | -0.200 | >99 |
| O=CC(=O)C(O)OCS | O=CC(O)C(=O)OCS | -0.806 | -0.783 | >99 |
| O=CC(O)=C(O)OCS | O=CC(O)C(=O)OCS | -0.467 | -0.472 | >99 |
| O=C(OCS)C(O)=CO | O=CC(O)C(=O)OCS | 0.043 | 0.057 | 10 |
| O=C(CO)C(=O)OCS | O=CC(O)C(=O)OCS | -0.032 | -0.017 | 66 |
| COC(=O)N=C(S)NN | COC(=O)NC(=S)NN | -0.588 | -0.570 | >99 |
| COC(=O)NC(S)=NN | COC(=O)NC(=S)NN | -0.476 | -0.483 | >99 |
| COC(O)=NC(S)=NN | COC(=O)NC(=S)NN | -0.874 | -0.901 | >99 |
| COC(O)=NC(=S)NN | COC(=O)NC(=S)NN | -0.493 | -0.525 | >99 |
| O=CCC(=O)OC=CO | O=CCOC(=O)CC=O | -0.311 | -0.298 | >99 |
| O=C(C=CO)OC=CO | O=CCOC(=O)CC=O | -0.292 | -0.336 | >99 |
| O=CCOC(=O)C=CO | O=CCOC(=O)CC=O | 0.133 | 0.083 | 4 |
| CCOC(S)=CBr | CCOC(=S)CBr | -0.612 | -0.602 | >99 |
| COC(O)=CC=CO | COC(=O)CCC=O | -1.317 | -1.350 | >99 |
| COC(O)=CCC=O | COC(=O)CCC=O | -1.125 | -1.108 | >99 |
| COC(=O)CC=CO | COC(=O)CCC=O | -0.368 | -0.383 | >99 |
| N=C1CC(S)OC1O | NC1CC(S)OC1=O | -0.781 | -0.798 | >99 |
| NC1=C(O)OC(S)C1 | NC1CC(S)OC1=O | -1.059 | -1.032 | >99 |
| NC1=CC(S)OC1O | NC1CC(S)OC1=O | -0.732 | -0.725 | >99 |
| COc1cnc(F)[nH]1 | COc1c[nH]c(F)n1 | -0.098 | -0.111 | 99 |